**Bond strengths (computed, gas phase, 298.15 K, ±0.5 kcal/mol)**

COC(=O)C=CC1CO1:

bond: radicals formed | bond dissociation enthalpy (kcal/mol)
C-O: [CH3] (methyl radical) + [O]C(=O)C=CC1CO1 | 88.2
C-H: COC(=O)C=C[C]1CO1 + [H] (hydrogen atom) | 90.0
C-H: [CH2]OC(=O)C=CC1CO1 + [H] (hydrogen atom) | 99.1
C-O: C[O] (methoxy radical) + O=[C]C=CC1CO1 | 100.7
C-H: COC(=O)C=CC1[CH]O1 + [H] (hydrogen atom) | 104.1
C-C: CO[C]=O + [CH]=CC1CO1 | 106.9
C-C: [CH]=CC(=O)OC + [CH]1CO1 | 109.5
C-H: COC(=O)C=[C]C1CO1 + [H] (hydrogen atom) | 111.1
C-H: COC(=O)[C]=CC1CO1 + [H] (hydrogen atom) | 113.0

COC(=O)C=CP(C)C:

C-P: COC(=O)C=C[P]C + [CH3] (methyl radical) | 68.8
C-P: [CH]=CC(=O)OC + C[P]C | 85.5
C-O: [CH3] (methyl radical) + CP(C)C=CC([O])=O | 86.7
C-H: [CH2]OC(=O)C=CP(C)C + [H] (hydrogen atom) | 98.0
C-H: [CH2]P(C)C=CC(=O)OC + [H] (hydrogen atom) | 98.1
C-O: C[O] (methoxy radical) + CP(C)C=C[C]=O | 99.0
C-H: COC(=O)C=[C]P(C)C + [H] (hydrogen atom) | 103.3
C-C: CO[C]=O + [CH]=CP(C)C | 103.8
C-H: COC(=O)[C]=CP(C)C + [H] (hydrogen atom) | 110.2